Calculated geometry and vibrations of CS[C@@H](C)c1ccc(NO)c2c(C(F)(F)F)ccc(N)c12, C14H15F3N2OS (gas phase, Å, at the energy minimum)

36
CS[C@@H](C)c1ccc(NO)c2c(C(F)(F)F)ccc(N)c12 C14H15F3N2OS
N 0.363 -2.824 -0.038
F 1.286 1.137 4.597
C 1.025 0.573 2.329
H -0.343 3.152 -1.280
H 0.573 -0.394 -3.376
C 1.106 -1.805 1.958
C -1.646 -1.223 -1.619
H 1.412 -2.785 2.300
H -3.097 -1.416 -0.057
H -1.563 1.245 -2.238
H 0.426 -1.550 -4.717
H 0.915 -3.603 0.276
C 0.506 0.759 1.001
C 1.183 1.659 3.365
H 2.018 2.931 1.194
F 0.149 2.499 3.407
C -2.530 -2.075 -0.714
H 0.716 4.947 0.531
C 0.516 -1.683 0.716
N 1.067 3.146 0.932
C 0.422 2.040 0.351
H 1.663 -0.848 3.778
C -0.924 1.079 -1.380
C 0.070 -0.395 0.254
C -0.763 -0.205 -0.912
C 1.290 -0.701 2.778
F 2.303 2.402 3.210
H -2.322 -0.619 -2.225
H 0.337 -2.726 -1.044
O 1.149 4.244 0.040
C -0.114 -1.028 -3.931
H -3.232 -2.648 -1.319
S -0.828 -2.290 -2.867
H -0.897 -0.419 -4.381
C -0.284 2.184 -0.813
H -1.953 -2.762 -0.103

Vibrational wavenumbers, cm⁻¹: 32, 48, 56, 89, 95, 104, 129, 155, 169, 178, 193, 204, 213, 224, 235, 256, 270, 307, 321, 341, 352, 371, 400, 414, 448, 461, 472, 495, 517, 532, 550, 591, 601, 630, 635, 669, 686, 702, 712, 740, 757, 779, 793, 822, 830, 836, 855, 942, 956, 966, 972, 980, 992, 1044, 1061, 1100, 1107, 1109, 1148, 1168, 1189, 1202, 1209, 1236, 1259, 1284, 1289, 1331, 1352, 1356, 1361, 1383, 1395, 1409, 1414, 1444, 1472, 1489, 1491, 1497, 1515, 1520, 1577, 1630, 1635, 1649, 1682, 3042, 3045, 3055, 3117, 3132, 3148, 3160, 3173, 3179, 3233, 3243, 3463, 3551, 3647, 3821
Zero-point energy: 173.1 kcal/mol
Entropy at 298.15 K (vibrations below 60 cm^-1 counted as 60): 603.3 J/(mol K)
Rotational constants (GHz): 0.501, 0.189, 0.153